Computed vibrations (isolated molecules, harmonic):

C[C@H](C=O)/C=C/CC#N, C7H9NO:

Vibrational wavenumbers, cm⁻¹: 40, 59, 92, 117, 199, 207, 244, 268, 352, 366, 405, 428, 630, 696, 785, 844, 877, 938, 965, 971, 1003, 1039, 1096, 1144, 1174, 1242, 1253, 1328, 1340, 1343, 1377, 1407, 1426, 1474, 1499, 1501, 1720, 1783, 2303, 2923, 3019, 3052, 3053, 3088, 3132, 3139, 3143, 3160
Zero-point energy: 381 kJ/mol
Entropy at 298.15 K (vibrations below 60 cm^-1 counted as 60): 416.7 J/(mol K)
Rotational constants (GHz): 3.033, 0.732, 0.704

C[C@H](C=O)/C=C/CC(=O)O, C7H10O3:

Vibrational wavenumbers, cm⁻¹: 28, 38, 56, 88, 114, 188, 213, 256, 277, 328, 410, 434, 520, 523, 636, 659, 686, 808, 835, 900, 935, 944, 978, 996, 1080, 1109, 1145, 1158, 1176, 1224, 1265, 1298, 1330, 1338, 1361, 1406, 1421, 1426, 1458, 1500, 1501, 1722, 1780, 1821, 2922, 3025, 3040, 3052, 3103, 3129, 3131, 3138, 3167, 3772
Zero-point energy: 424 kJ/mol
Entropy at 298.15 K (vibrations below 60 cm^-1 counted as 60): 442.8 J/(mol K)
Rotational constants (GHz): 3.830, 0.453, 0.431